## Proton affinities (computed, gas phase, 298.15 K, ±0.5 kcal/mol)

### CC(=NO)Oc1ccccc1

ion formed,atom,proton affinity (kcal/mol)
CC(=[NH+]O)Oc1ccccc1,N,216.3
CC(=N[OH2+])Oc1ccccc1,O,191.2

### Cc1cn[nH]c1N

ion formed,atom,proton affinity (kcal/mol)
Cc1c[nH+][nH]c1N,N,226.5
Cc1cn[nH]c1[NH3+],N,200.1

### COC(=O)c1cc(O)nc(F)n1

ion formed,atom,proton affinity (kcal/mol)
COC(=O)c1cc(O)nc(F)[nH+]1,N,212.6
COC(=[OH+])c1cc(O)nc(F)n1,O,201.3
COC(=O)c1cc(O)[nH+]c(F)n1,N,200.2
C[OH+]C(=O)c1cc(O)nc(F)n1,O,184.8
COC(=O)c1cc([OH2+])nc(F)n1,O,160.4

### CC#CCC(O)C#N

ion formed,atom,proton affinity (kcal/mol)
CC#CCC(O)C#[NH+],N,189.3
CC#CCC([OH2+])C#N,O,178.1

### CN(C)C=NCc1cccs1

ion formed,atom,proton affinity (kcal/mol)
CN(C)C=[NH+]Cc1cccs1,N,240.4